Enthalpies of isomers of C9H15N (computed, isolated molecules, 298.15 K, from a machine-learned potential, ±0.2 kcal/mol)

isomer	relative enthalpy (kcal/mol)
C1CN[C@H]2CC[C@@H]3C[C@@]32C1	0.0
C1CN[C@H]2CC[C@H]3C[C@]32C1	2.7